## Conformers (calculated, gas phase, atoms numbered as in the SMILES, hydrogens last, ±0.1 kcal/mol)

### CN(c1cccnc1)[C@]12CCCC[C@@]13CC[C@H]3CCS2

conformer	shape	relative energy (kcal/mol)
1	C1-N2-C3-C4 -41°; C1-N2-C9-C10 -48°	0.00
2	C1-N2-C3-C4 134°; C1-N2-C9-C10 -49°	0.40
3	C1-N2-C3-C4 102°; C1-N2-C9-C10 175°	0.52
4	C1-N2-C3-C4 -76°; C1-N2-C9-C10 175°	1.30

### CC(=O)c1cocc1[N+](=O)[O-]

conformer	shape	relative energy (kcal/mol)
1	C1-C2-C4-C5 151°; C7-C8-N9-O10 -18°	0.00
2	C1-C2-C4-C5 35°; C7-C8-N9-O10 29°	1.72

### O=C(O)c1ccc(Oc2conn2)cc1CCCc1cccs1

conformer	shape	relative energy (kcal/mol)
1	O1-C2-O3-H24 0°; O1-C2-C4-C5 -173°; C6-C7-O8-C9 -163°; C7-O8-C9-C10 -123°; C14-C15-C16-C17 -105°	0.00
2	O1-C2-O3-H24 -1°; O1-C2-C4-C5 165°; C6-C7-O8-C9 -168°; C7-O8-C9-C10 -119°; C14-C15-C16-C17 -88°	0.64
3	O1-C2-O3-H24 0°; O1-C2-C4-C5 -178°; C6-C7-O8-C9 14°; C7-O8-C9-C10 -121°; C14-C15-C16-C17 -103°	0.88
4	O1-C2-O3-H24 0°; O1-C2-C4-C5 172°; C6-C7-O8-C9 -123°; C7-O8-C9-C10 13°; C14-C15-C16-C17 107°	2.23
5	O1-C2-O3-H24 0°; O1-C2-C4-C5 -179°; C6-C7-O8-C9 77°; C7-O8-C9-C10 2°; C14-C15-C16-C17 -102°	2.27

### CP(C)COC(=N)Cc1ccc(F)cc1

conformer	shape	relative energy (kcal/mol)
1	C1-P2-C4-O5 50°; P2-C4-O5-C6 -103°; C4-O5-C6-N7 -4°; O5-C6-C8-C9 -70°; C6-C8-C9-C10 -86°	0.00
2	C1-P2-C4-O5 52°; P2-C4-O5-C6 -177°; C4-O5-C6-N7 -2°; O5-C6-C8-C9 -64°; C6-C8-C9-C10 -79°	0.75
3	C1-P2-C4-O5 -174°; P2-C4-O5-C6 -177°; C4-O5-C6-N7 0°; O5-C6-C8-C9 -178°; C6-C8-C9-C10 -90°	1.15
4	C1-P2-C4-O5 -50°; P2-C4-O5-C6 105°; C4-O5-C6-N7 -4°; O5-C6-C8-C9 -66°; C6-C8-C9-C10 97°	1.57

### C=C(/C=C/c1cccs1)CO

conformer	shape	relative energy (kcal/mol)
1	C1-C2-C3-C4 178°; C3-C4-C5-C6 177°; C1-C2-C10-O11 -118°; C2-C10-O11-H21 52°	0.00
2	C1-C2-C3-C4 176°; C3-C4-C5-C6 177°; C1-C2-C10-O11 4°; C2-C10-O11-H21 65°	0.50
3	C1-C2-C3-C4 -180°; C3-C4-C5-C6 180°; C1-C2-C10-O11 0°; C2-C10-O11-H21 -180°	1.00
4	C1-C2-C3-C4 178°; C3-C4-C5-C6 1°; C1-C2-C10-O11 -117°; C2-C10-O11-H21 52°	1.22
5	C1-C2-C3-C4 178°; C3-C4-C5-C6 0°; C1-C2-C10-O11 5°; C2-C10-O11-H21 65°	1.62

### C=C(/C=C\c1cccs1)CO

conformer	shape	relative energy (kcal/mol)
1	C1-C2-C3-C4 -166°; C3-C4-C5-C6 53°; C1-C2-C10-O11 -125°; C2-C10-O11-H21 -78°	0.00
2	C1-C2-C3-C4 164°; C3-C4-C5-C6 -52°; C1-C2-C10-O11 16°; C2-C10-O11-H21 61°	0.45
3	C1-C2-C3-C4 119°; C3-C4-C5-C6 -25°; C1-C2-C10-O11 -12°; C2-C10-O11-H21 -69°	0.59
4	C1-C2-C3-C4 -54°; C3-C4-C5-C6 -15°; C1-C2-C10-O11 -6°; C2-C10-O11-H21 -61°	1.06
5	C1-C2-C3-C4 -170°; C3-C4-C5-C6 -98°; C1-C2-C10-O11 -5°; C2-C10-O11-H21 -65°	1.12